# Calculated enthalpies of homolysis of CCCNC(=O)C(CN)CO (gas phase, 298.15 K, from a machine-learned potential, ±2 kJ/mol)

| bond | radicals formed | enthalpy of homolysis (kJ/mol) |
| --- | --- | --- |
| C-C | methyl radical ([CH3]) + [CH2]CNC(=O)C(CN)CO | 379.9 |
| C-C | ethyl radical ([CH2]C) + [CH2]NC(=O)C(CN)CO | 345.2 |
| C-N | [CH2]CC + [NH]C(=O)C(CN)CO | 407.4 |
| C-N | CCC[NH] + NCC([C]=O)CO | 421.9 |
| C-C | CCCN[C]=O + NC[CH]CO | 382.4 |
| C-C | CCCNC(=O)[CH]CO + [CH2]N | 338.7 |
| C-N | [CH2]C(CO)C(=O)NCCC + amino radical ([NH2]) | 370.3 |
| C-C | CCCNC(=O)[CH]CN + [CH2]O | 359.0 |
| C-O | [CH2]C(CN)C(=O)NCCC + hydroxyl radical ([OH]) | 409.8 |
| C-H | [CH2]CCNC(=O)C(CN)CO + hydrogen atom ([H]) | 425.8 |
| C-H | C[CH]CNC(=O)C(CN)CO + hydrogen atom ([H]) | 419.1 |
| C-H | CC[CH]NC(=O)C(CN)CO + hydrogen atom ([H]) | 389.6 |
| N-H | CCC[N]C(=O)C(CN)CO + hydrogen atom ([H]) | 463.0 |
| C-H | CCCNC(=O)[C](CN)CO + hydrogen atom ([H]) | 397.2 |
| C-H | CCCNC(=O)C([CH]N)CO + hydrogen atom ([H]) | 389.8 |
| N-H | CCCNC(=O)C(C[NH])CO + hydrogen atom ([H]) | 417.0 |
| C-H | CCCNC(=O)C([CH]O)CN + hydrogen atom ([H]) | 391.9 |
| O-H | CCCNC(=O)C(CN)C[O] + hydrogen atom ([H]) | 454.2 |